Enthalpies of isomers, computed (gas phase, 298.15 K)

C5H6O3S2 (±0.5 kcal/mol):

| isomer | enthalpy above the lowest of these (kcal/mol) |
| --- | --- |
| CS(=O)(=O)c1cscc1O | 9.0 |
| O=S(=O)(O)Cc1cccs1 | 0.0 |

C6H8O5 (±0.2 kcal/mol):

| isomer | enthalpy above the lowest of these (kcal/mol) |
| --- | --- |
| O=C(O)C/C=C(/O)CC(=O)O | 2.0 |
| O=C(O)C/C=C(\O)CC(=O)O | 0.0 |

C13H14O3 (±0.3 kcal/mol):

| isomer | enthalpy above the lowest of these (kcal/mol) |
| --- | --- |
| Cc1ccc([C@H](C=O)/C=C\CC(=O)O)cc1 | 0.8 |
| Cc1ccc([C@H](C=O)/C=C/CC(=O)O)cc1 | 0.0 |

C5H10N2O (±0.18 kcal/mol):

| isomer | enthalpy above the lowest of these (kcal/mol) |
| --- | --- |
| C1N[C@H]2OCC[C@@H]2N1 | 20.1 |
| C1N[C@H]2CCO[C@H]2N1 | 0.0 |